Calculated positions (Å) and forces (kcal/mol/Å, ±0.2), distorted molecules. Atoms in the order of the SMILES, hydrogens last

## OCCOCCl

Energy above the relaxed shape: 78.8 kcal/mol

atom	x (Å)	y (Å)	z (Å)	Fx (kcal/mol/Å)	Fy (kcal/mol/Å)	Fz (kcal/mol/Å)
O1	-1.076	1.562	-1.219	-94.2	54.3	71.0
C2	0.241	1.369	-1.150	-59.1	-246.2	-98.6
C3	0.232	-0.253	-0.469	32.0	183.5	11.6
O4	-0.034	0.132	0.942	-45.4	-11.6	-56.3
C5	-0.222	-1.022	1.547	-19.5	-117.4	-5.7
Cl6	1.401	-1.846	1.791	8.9	-2.6	16.1
H7	-1.502	1.545	-0.242	40.2	2.3	-77.8
H8	0.654	1.106	-2.168	-17.1	17.1	14.0
H9	0.916	1.869	-0.725	101.2	110.4	96.0
H10	-0.241	-0.886	-1.127	-61.1	-31.2	-7.4
H11	1.175	-0.540	-0.393	98.2	-35.8	-0.6
H12	-0.728	-1.014	2.511	5.4	10.4	-1.5
H13	-0.683	-1.958	0.862	10.5	66.6	39.1

## O=C1C[C@H](S)CCN1[N+](=O)[O-]

Energy above the relaxed shape: 11.2 kcal/mol

atom	x (Å)	y (Å)	z (Å)	Fx (kcal/mol/Å)	Fy (kcal/mol/Å)	Fz (kcal/mol/Å)
O1	-0.853	-0.988	2.344	14.3	19.0	2.5
C2	-0.531	-0.377	1.354	-37.8	-36.6	-16.4
C3	0.302	0.856	1.246	35.3	-11.3	29.3
C4	1.295	0.797	0.072	-1.7	36.0	4.3
S5	2.267	2.386	-0.016	8.7	-23.7	4.8
C6	0.564	0.538	-1.230	-6.0	-16.4	22.6
C7	-0.121	-0.841	-1.095	-64.6	47.1	-30.7
N8	-1.045	-0.824	0.077	13.3	11.4	-1.5
N9	-1.980	-1.939	0.131	111.2	-25.3	-89.4
O10	-1.705	-2.861	-0.657	-3.9	16.5	11.4
O11	-2.871	-1.875	0.837	-91.3	15.1	75.2
H12	-0.315	1.724	1.167	-15.7	11.0	-7.9
H13	0.794	0.961	2.245	-1.9	-2.7	-21.7
H14	2.052	0.039	0.219	4.7	-4.8	4.6
H15	1.240	3.186	-0.206	-13.3	6.9	-2.3
H16	1.283	0.514	-2.032	1.8	-1.3	-8.9
H17	-0.153	1.347	-1.401	-1.0	-5.9	-2.4
H18	0.564	-1.616	-1.040	30.4	-34.0	4.7
H19	-0.776	-0.994	-1.999	17.5	-0.9	21.7

## CNC(=S)NF

Energy above the relaxed shape: 143.0 kcal/mol

atom	x (Å)	y (Å)	z (Å)	Fx (kcal/mol/Å)	Fy (kcal/mol/Å)	Fz (kcal/mol/Å)
C1	-1.113	-0.917	0.932	-104.3	14.1	-90.4
N2	-0.659	0.111	0.100	184.8	89.5	-135.8
C3	0.824	0.208	-0.176	-17.0	-42.7	174.1
S4	1.967	-0.573	1.322	-52.4	37.6	-87.8
N5	1.302	1.217	-0.925	322.9	-165.0	353.2
F6	0.728	1.500	-1.839	-265.7	148.4	-408.2
H7	-2.125	-0.767	0.423	-9.0	-22.8	47.4
H8	-1.107	-0.536	1.888	4.3	-6.6	52.3
H9	-0.944	-1.909	0.614	29.5	-24.4	11.7
H10	-0.962	0.516	-0.857	-28.2	-40.1	55.9
H11	2.394	1.038	-1.153	-64.9	12.0	27.7

## C=CCCC#CS

Energy above the relaxed shape: 27.3 kcal/mol

atom	x (Å)	y (Å)	z (Å)	Fx (kcal/mol/Å)	Fy (kcal/mol/Å)	Fz (kcal/mol/Å)
C1	0.022	1.553	-2.140	90.1	31.4	-1.8
C2	0.018	0.531	-1.339	-68.8	-62.0	39.8
C3	1.184	-0.086	-0.672	-72.2	18.9	93.4
C4	0.977	-0.081	1.003	-84.9	42.9	-79.1
C5	-0.244	-0.787	1.440	118.8	64.8	-41.6
C6	-1.168	-1.418	1.754	-118.8	-80.5	35.9
S7	-2.518	-2.448	2.099	2.6	38.4	14.1
H8	-0.808	1.985	-2.553	-43.5	19.8	-21.5
H9	1.029	2.051	-2.308	-31.9	-11.7	-3.0
H10	-1.022	0.060	-1.068	46.6	16.9	-13.2
H11	1.295	-1.084	-0.838	11.8	-60.6	-26.6
H12	2.002	0.488	-0.816	67.5	33.5	-16.6
H13	0.846	0.971	1.239	-2.1	5.6	2.8
H14	1.797	-0.368	1.502	69.5	-34.4	34.4
H15	-3.221	-1.492	2.846	15.3	-23.0	-17.1

## CC(=O)N[C@H]1CCOO1

Energy above the relaxed shape: 88.2 kcal/mol

atom	x (Å)	y (Å)	z (Å)	Fx (kcal/mol/Å)	Fy (kcal/mol/Å)	Fz (kcal/mol/Å)
C1	1.078	-2.382	-1.087	46.9	-216.4	-156.1
C2	0.622	-1.702	-0.058	-147.1	206.0	131.0
O3	0.721	-1.684	1.155	41.4	-46.4	6.3
N4	-0.311	-0.612	-0.428	29.1	-41.4	-105.8
C5	-0.954	0.262	0.441	33.6	-47.5	156.5
C6	-0.002	1.362	1.161	66.2	-109.0	-9.9
C7	-0.389	2.471	0.385	95.5	116.2	-95.2
O8	-1.099	2.012	-0.774	28.6	33.3	2.2
O9	-1.851	1.031	-0.131	-100.7	-20.6	-27.2
H10	0.764	-2.282	-2.145	3.1	32.5	19.9
H11	2.116	-2.748	-1.113	-3.4	17.3	10.4
H12	0.567	-3.509	-1.053	22.7	53.3	13.9
H13	-0.571	-0.438	-1.449	16.1	-9.2	47.0
H14	-1.345	-0.351	1.390	-0.1	27.2	-52.3
H15	1.020	0.889	0.896	-28.9	30.4	13.1
H16	-0.014	1.490	2.235	-13.6	-5.7	2.3
H17	-0.945	3.231	0.890	-10.5	10.6	5.8
H18	0.704	3.042	-0.164	-78.8	-30.6	38.1

## N/C=C/C=C/Oc1ccccc1

Energy above the relaxed shape: 136.2 kcal/mol

atom	x (Å)	y (Å)	z (Å)	Fx (kcal/mol/Å)	Fy (kcal/mol/Å)	Fz (kcal/mol/Å)
N1	-1.302	0.900	5.101	149.6	-151.5	55.8
C2	-0.930	0.014	4.081	-60.2	113.8	-78.9
C3	-1.035	0.255	2.722	-109.2	165.9	146.8
C4	-0.540	-0.435	1.753	111.7	-186.3	-125.2
C5	-0.626	-0.300	0.410	-20.5	101.8	-34.8
O6	-0.124	-0.970	-0.672	-85.5	-106.2	197.5
C7	0.492	-0.665	-1.686	27.7	22.0	-126.2
C8	0.423	-1.581	-2.738	95.0	189.9	-57.7
C9	0.901	-0.918	-4.003	10.9	-20.9	57.4
C10	1.476	0.365	-4.038	-30.2	-56.9	37.2
C11	1.465	1.108	-2.795	98.5	30.8	-311.9
C12	0.962	0.634	-1.829	-99.1	-33.6	336.6
H13	-1.505	0.336	5.948	14.6	14.9	-14.9
H14	-2.018	1.401	5.015	-164.8	125.4	-42.3
H15	-0.432	-0.750	4.400	66.9	-106.5	41.7
H16	-1.633	1.300	2.496	33.8	-60.0	5.7
H17	0.042	-1.420	2.065	-23.5	44.0	-11.0
H18	-1.109	0.666	0.038	7.7	-28.0	13.5
H19	-0.107	-2.389	-2.640	-57.5	-105.2	4.1
H20	0.988	-1.587	-4.811	-3.6	-7.3	-29.7
H21	1.924	0.719	-4.931	5.2	9.3	-12.0
H22	1.831	1.999	-3.019	34.9	96.9	10.3
H23	0.938	1.356	-0.794	-2.5	-52.5	-61.9